Calculated reaction enthalpies from bond strengths (gas phase, 298.15 K, bond dissociation enthalpies in kcal/mol, ±0.5 kcal/mol)

CC(=O)CN(C)C(C)=O + N → CN + CC(=O)CNC(C)=O
Broken: C-N in CC(=O)CN(C)C(C)=O 89.1, N-H in N 107.2
Formed: C-N in CN 84.2, N-H in CC(=O)CNC(C)=O 108.8
ΔH = 196.3 - 193.0 = 3.3 kcal/mol

OCCC(CO)CO + OO → OCC(CO)CO + OCO
Broken: C-C in OCCC(CO)CO 86.2, O-O in OO 50.1
Formed: C-O in OCC(CO)CO 95.1, C-O in OCO 98.7
ΔH = 136.3 - 193.8 = -57.5 kcal/mol

Fc1ccc(Br)[nH]1 + Cl → Fc1ccc(Cl)[nH]1 + Br
Broken: C-Br in Fc1ccc(Br)[nH]1 86.7, Cl-H in Cl 103.0
Formed: C-Cl in Fc1ccc(Cl)[nH]1 101.4, Br-H in Br 87.2
ΔH = 189.7 - 188.6 = 1.1 kcal/mol

Cc1ccnc(C=O)c1 + S → O=Cc1cc(S)ccn1 + C
Broken: C-C in Cc1ccnc(C=O)c1 104.0, S-H in S 90.9
Formed: C-S in O=Cc1cc(S)ccn1 88.1, C-H in C 104.7
ΔH = 194.9 - 192.8 = 2.1 kcal/mol

CC(N)C[Si](C)(C)C + ClCl → Cl + CC(N)C[Si](C)(C)CCl
Broken: H-C in CC(N)C[Si](C)(C)C 101.2, Cl-Cl in ClCl 57.8
Formed: H-Cl in Cl 103.0, C-Cl in CC(N)C[Si](C)(C)CCl 82.3
ΔH = 159.0 - 185.3 = -26.3 kcal/mol